**Bond dissociation enthalpy by substituent, calculated (isolated molecules, 298.15 K, from a machine-learned potential, ±0.6 kcal/mol)**

substituent: molecule; product; bond dissociation enthalpy (kcal/mol)
- silyl: CC(=O)Nc1ncccc1[SiH3]; CC(=O)Nc1ncc[c]c1[SiH3] + [H]; 111.1
- 4-chlorophenyl: CC(=O)Nc1ncccc1-c1ccc(Cl)cc1; CC(=O)Nc1ncc[c]c1-c1ccc(Cl)cc1 + [H]; 112.6
- formyl: CC(=O)Nc1ncccc1C=O; CC(=O)Nc1ncc[c]c1C=O + [H]; 112.9
- methylthio: CSc1cccnc1NC(C)=O; CSc1[c]ccnc1NC(C)=O + [H]; 112.9
- carboxy: CC(=O)Nc1ncccc1C(=O)O; CC(=O)Nc1ncc[c]c1C(=O)O + [H]; 113.1
- propargyl: C#CCc1cccnc1NC(C)=O; C#CCc1[c]ccnc1NC(C)=O + [H]; 113.3
- acetoxy: CC(=O)Nc1ncccc1OC(C)=O; CC(=O)Nc1ncc[c]c1OC(C)=O + [H]; 113.4
- methylsulfonyl: CC(=O)Nc1ncccc1S(C)(=O)=O; CC(=O)Nc1ncc[c]c1S(C)(=O)=O + [H]; 114.5